Enthalpies of homolysis of O=Cc1ccc[nH]1, computed (gas phase, 298.15 K, from a machine-learned potential, ±0.4 kcal/mol)

| bond | radicals formed | enthalpy of homolysis (kcal/mol) |
| --- | --- | --- |
| C-C | [CH]=O + [c]1ccc[nH]1 | 110.9 |
| C-H | O=[C]c1ccc[nH]1 + [H] | 92.2 |
| C-H | O=Cc1[c]cc[nH]1 + [H] | 119.7 |
| C-H | O=Cc1c[c]c[nH]1 + [H] | 119.7 |
| C-H | O=Cc1cc[c][nH]1 + [H] | 119.6 |
| N-H | O=CC1=CC=C[N]1 + [H] | 99.1 |